## Heats of reaction, calculated (isolated molecules, 298.15 K, ±0.6 to 1.2 kcal/mol)

reaction: heat of reaction (kcal/mol); ΔG (kcal/mol)
CC(=O)OC(C=O)C=C[Si](C)(C)C + methylamine (CN) ⇌ CN=CC(C=C[Si](C)(C)C)OC(C)=O + water (O): -5.1; -3.9
CC(=O)OC(C=O)C=C[Si](C)(C)C + 1,3-butadiene (C=CC=C) ⇌ CC(=O)OC(C=O)C1CC=CCC1[Si](C)(C)C: -37.7; -21.9
CC(=O)OC(C=O)C=C[Si](C)(C)C + hydrogen chloride (Cl) ⇌ CC(=O)OC(C=O)C(Cl)C[Si](C)(C)C: -15.0; -3.4
CC(=O)OC(C=O)C=C[Si](C)(C)C + hydroxylamine (NO) ⇌ CC(=O)OC(C=C[Si](C)(C)C)C=NO + water (O): -12.9; -11.2
CC(=O)OC(C=O)C=C[Si](C)(C)C + hydrogen peroxide (OO) ⇌ CC(=O)OC(C=C[Si](C)(C)C)C(=O)O + water (O): -87.5; -85.9
CC(=O)OC(C=O)C=C[Si](C)(C)C + hydrogen ([H][H]) ⇌ CC(=O)OC(C=O)CC[Si](C)(C)C: -29.3; -20.4
CC(=O)OC(C=O)C=C[Si](C)(C)C + hydrogen chloride (Cl) ⇌ CC(=O)OC(C=O)CC(Cl)[Si](C)(C)C: -14.3; -3.0
CC(=O)OC(C=O)C=C[Si](C)(C)C + water (O) ⇌ CC(=O)OC(C=C[Si](C)(C)C)C(O)O: -9.9; 1.8
O=[N+]([O-])c1ccc(C(Cl)Cl)cc1 + nitric acid (O[N+](=O)[O-]) ⇌ O=[N+]([O-])c1ccc(C(Cl)Cl)c([N+](=O)[O-])c1 + water (O): -22.5; -20.8
O=[N+]([O-])c1ccc(C(Cl)Cl)cc1 + water (O) ⇌ O=[N+]([O-])c1ccc(C(O)Cl)cc1 + hydrogen chloride (Cl): -1.7; -1.1
O=[N+]([O-])c1ccc(C(Cl)Cl)cc1 + chlorine (ClCl) ⇌ O=[N+]([O-])c1ccc(C(Cl)Cl)c(Cl)c1 + hydrogen chloride (Cl): -26.8; -26.1
O=[N+]([O-])c1ccc(C(Cl)Cl)cc1 + 3 hydrogen ([H][H]) ⇌ Nc1ccc(C(Cl)Cl)cc1 + 2 water (O): -111.2; -108.0
O=[N+]([O-])c1ccc(C(Cl)Cl)cc1 + chlorine (ClCl) ⇌ O=[N+]([O-])c1ccc(C(Cl)Cl)cc1Cl + hydrogen chloride (Cl): -21.7; -21.1
O=[N+]([O-])c1ccc(C(Cl)Cl)cc1 + methane (C) ⇌ Cc1ccc([N+](=O)[O-])cc1 + dichloromethane (ClCCl): 2.5; -0.1
O=[N+]([O-])c1ccc(C(Cl)Cl)cc1 + nitric acid (O[N+](=O)[O-]) ⇌ O=[N+]([O-])c1ccc(C(Cl)Cl)cc1[N+](=O)[O-] + water (O): -17.9; -16.3
O=[N+]([O-])c1ccc(C(Cl)Cl)cc1 + chlorine (ClCl) ⇌ O=[N+]([O-])c1ccc(C(Cl)(Cl)Cl)cc1 + hydrogen chloride (Cl): -21.5; -20.5
CC(C)C(N)C(N)C(Cl)(c1nc(F)c(CCl)o1)c1nnns1 + water (O) ⇌ CC(C)C(N)C(N)C(O)(c1nc(F)c(CCl)o1)c1nnns1 + hydrogen chloride (Cl): -0.3; 0.3
CC(C)C(N)C(N)C(Cl)(c1nc(F)c(CCl)o1)c1nnns1 + methane (C) ⇌ CC(C)C(C)N + NCC(Cl)(c1nc(F)c(CCl)o1)c1nnns1: 5.5; 1.6
CC(C)C(N)C(N)C(Cl)(c1nc(F)c(CCl)o1)c1nnns1 + chlorine (ClCl) ⇌ CC(C)C(N)C(N)(Cl)C(Cl)(c1nc(F)c(CCl)o1)c1nnns1 + hydrogen chloride (Cl): -25.3; -24.2
CC(C)C(N)C(N)C(Cl)(c1nc(F)c(CCl)o1)c1nnns1 + water (O) ⇌ CC(C)C(N)C(N)C(Cl)(c1nc(F)c(CO)o1)c1nnns1 + hydrogen chloride (Cl): 7.5; 7.2
CC(C)C(N)C(N)C(Cl)(c1nc(F)c(CCl)o1)c1nnns1 ⇌ CC(C)C(N)C(N)=C(c1nc(F)c(CCl)o1)c1nnns1 + hydrogen chloride (Cl): -9.3; -20.0
CC(C)C(N)C(N)C(Cl)(c1nc(F)c(CCl)o1)c1nnns1 + methane (C) ⇌ CC(N)C(N)C(Cl)(c1nc(F)c(CCl)o1)c1nnns1 + propane (CCC): 3.0; 0.5
CC(C)C(N)C(N)C(Cl)(c1nc(F)c(CCl)o1)c1nnns1 + chlorine (ClCl) ⇌ CC(C)(Cl)C(N)C(N)C(Cl)(c1nc(F)c(CCl)o1)c1nnns1 + hydrogen chloride (Cl): -30.8; -29.2
CC#CC(O)CB(O)O + methane (C) ⇌ propyne (C#CC) + CC(O)CB(O)O: 3.7; 3.7
CC#CC(O)CB(O)O + chlorine (ClCl) ⇌ CC#CC(O)C(Cl)B(O)O + hydrogen chloride (Cl): -27.7; -27.3
CC#CC(O)CB(O)O + methane (C) ⇌ CB(O)O + CC#CC(C)O: 4.2; 0.9
CC#CC(O)CB(O)O + chlorine (ClCl) ⇌ CC#CC(O)(Cl)CB(O)O + hydrogen chloride (Cl): -31.7; -31.0
CC#CC(O)CB(O)O + hydrogen ([H][H]) ⇌ CC=CC(O)CB(O)O: -41.0; -31.4
CC#CC(O)CB(O)O ⇌ CC#CC=CB(O)O + water (O): 5.6; -5.6
CC#CC(O)CB(O)O ⇌ CC#CC(=O)CB(O)O + hydrogen ([H][H]): 12.6; 3.6